Geometry, calculated (gas phase, Å, at the energy minimum)

C#Cc1ncccc1/C(N)=C(Br)\C=N/O, C10H8BrN3O:

Rotational constants (GHz): 0.810, 0.309, 0.279

23
C#Cc1ncccc1/C(N)=C(Br)\C=N/O
C 1.6691 2.4028 1.6975
C 0.7260 1.9473 1.0991
C -0.3908 1.3903 0.3888
N -1.2327 2.2701 -0.1694
C -2.2605 1.7851 -0.8642
C -2.5043 0.4277 -1.0329
C -1.6316 -0.4758 -0.4476
C -0.5454 -0.0006 0.2779
C 0.4041 -0.9520 0.9021
N 0.4605 -0.9276 2.2761
C 1.0501 -1.8603 0.1402
Br 2.1013 -3.1889 1.0037
C 1.0359 -2.0038 -1.3122
N 1.2187 -1.1142 -2.2184
O 1.4451 0.1550 -1.6894
H 2.5016 2.8148 2.2118
H -2.9195 2.5217 -1.3045
H -3.3576 0.0925 -1.6034
H -1.7803 -1.5419 -0.5447
H 1.2654 -1.3719 2.6875
H 0.2216 -0.0465 2.6979
H 0.9191 -3.0019 -1.7171
H 1.6043 0.6781 -2.4787

C#Cc1ncccc1/C=N\O, C8H6N2O:

Rotational constants (GHz): 1.488, 1.052, 0.619

17
C#Cc1ncccc1/C=N\O
C -1.3948 -1.8719 2.5622
C -0.7066 -1.4920 1.6475
C 0.1105 -1.0396 0.5553
N 1.0063 -1.9270 0.1048
C 1.7859 -1.5548 -0.9080
C 1.7152 -0.3046 -1.5091
C 0.7847 0.6106 -1.0456
C -0.0546 0.2545 0.0149
C -1.0628 1.1286 0.6235
N -1.5846 2.2312 0.2292
O -1.1009 2.6720 -1.0051
H -1.9938 -2.2205 3.3666
H 2.4996 -2.2930 -1.2491
H 2.3770 -0.0547 -2.3250
H 0.7068 1.5877 -1.4879
H -1.4722 0.8035 1.5705
H -1.6156 3.4699 -1.1446

C#Cc1ncccc1N(C)[C@H]1C[C@H]2CCOC[C@@H]2C1, C16H20N2O:

Rotational constants (GHz): 0.890, 0.194, 0.180

39
C#Cc1ncccc1N(C)[C@H]1C[C@H]2CCOC[C@@H]2C1
C -0.7700 -3.6115 -1.2261
C 0.2463 -3.3289 -0.6392
C 1.4796 -3.0111 0.0231
N 2.0929 -4.0360 0.6261
C 3.2920 -3.8260 1.1669
C 3.9358 -2.5984 1.1143
C 3.2917 -1.5279 0.5124
C 2.0169 -1.7014 -0.0316
N 1.3243 -0.6700 -0.6706
C 2.1113 0.4712 -1.0884
C -0.0150 -0.3506 -0.1700
C -0.0779 0.7167 0.9516
C -1.4500 1.3361 0.7342
C -1.8194 2.6454 1.4016
C -3.1662 3.0930 0.8402
O -3.1563 3.2083 -0.5738
C -2.8504 1.9797 -1.2181
C -1.4848 1.4991 -0.7828
C -0.9719 0.1549 -1.2868
H -1.6587 -3.8774 -1.7428
H 3.7575 -4.6801 1.6395
H 4.9194 -2.4782 1.5448
H 3.7713 -0.5615 0.4766
H 2.5006 1.0756 -0.2609
H 2.9519 0.1303 -1.6901
H 1.4891 1.1163 -1.7063
H -0.4207 -1.2735 0.2309
H 0.0660 0.2808 1.9401
H 0.6838 1.4860 0.8075
H -2.2120 0.5899 1.0008
H -1.0641 3.4041 1.1819
H -1.8925 2.5471 2.4868
H -3.4468 4.0749 1.2148
H -3.9412 2.3751 1.1406
H -3.6091 1.2251 -0.9665
H -2.9038 2.1784 -2.2872
H -0.7644 2.2842 -1.0421
H -1.7938 -0.5546 -1.4045
H -0.4617 0.2149 -2.2466